**Tautomeric equilibria, computed (gas phase, 298.15 K, machine-learned potential, ±3 kJ/mol)**

tautomer A	tautomer B	ΔH (A to B) (kJ/mol)	ΔG (A to B) (kJ/mol)	B at equilibrium (%)
CC(C)(C)c1cccc(C(=O)OC[N+](=O)[O-])c1	CC(C)(C)c1cccc(C(=O)OC=[N+]([O-])O)c1	66	62	<1
CC(C)COC(=O)c1cccc(O)c1	CC(C)COC(=O)C1=CC=CC(=O)C1	76	72	<1
CCCOC(=O)c1cccc(NC(C)=O)c1	CCCOC(=O)c1cccc(N=C(C)O)c1	43	45	<1
CCCOC(=O)c1cccc(NC(C)=O)c1	C=C(O)Nc1cccc(C(=O)OCCC)c1	103	105	<1
CCCOC(=O)c1cccc(OC(C)=O)c1	C=C(O)Oc1cccc(C(=O)OCCC)c1	103	104	<1
CCOC(=O)c1cccc(C(C)=O)c1	C=C(O)c1cccc(C(=O)OCC)c1	52	54	<1
CCOC(=O)c1cccc(OC(C)=O)c1	C=C(O)Oc1cccc(C(=O)OCC)c1	103	105	<1
CCc1cccc(C(=O)OCC(=O)OC)c1	CCc1cccc(C(=O)OC=C(O)OC)c1	112	112	<1
CCc1cccc(C(=O)OCC(N)=O)c1	CCc1cccc(C(=O)OCC(=N)O)c1	48	48	<1
CCc1cccc(C(=O)OCC(N)=O)c1	CCc1cccc(C(=O)OC=C(N)O)c1	102	101	<1